## Bond strengths, calculated (gas phase, 298.15 K, ±2 kJ/mol)

### NC(=O)c1cc(S)[nH]n1

bond: radicals formed; bond dissociation enthalpy (kJ/mol)
C-N: amino radical ([NH2]) + O=[C]c1cc(S)[nH]n1; 428.4
C-C: N[C]=O + Sc1c[c]n[nH]1; 452.0
C-S: NC(=O)c1c[c][nH]n1 + sulfanyl radical ([SH]); 395.3
N-H: [NH]C(=O)c1cc(S)[nH]n1 + hydrogen atom ([H]); 485.5
C-H: NC(=O)c1[c]c(S)[nH]n1 + hydrogen atom ([H]); 514.1
S-H: NC(=O)c1cc([S])[nH]n1 + hydrogen atom ([H]); 322.0
N-H: NC(=O)C1=N[N]C(S)=C1 + hydrogen atom ([H]); 411.8

### NC(=O)c1cc([N+](=O)[O-])n[nH]1

C-N: amino radical ([NH2]) + O=[C]c1cc([N+](=O)[O-])n[nH]1; 429.9
C-C: N[C]=O + O=[N+]([O-])c1c[c][nH]n1; 458.6
N-H: [NH]C(=O)c1cc([N+](=O)[O-])n[nH]1 + hydrogen atom ([H]); 474.8
C-H: NC(=O)c1[c]c([N+](=O)[O-])n[nH]1 + hydrogen atom ([H]); 512.4
N-H: NC(=O)C1=CC([N+](=O)[O-])=N[N]1 + hydrogen atom ([H]); 470.2
C-N: NC(=O)c1c[c]n[nH]1 + O=[N+][O-]; 308.7

### NCc1cc(-c2ccccc2)[nH]n1

C-N: amino radical ([NH2]) + [CH2]c1cc(-c2ccccc2)[nH]n1; 315.4
C-C: [CH2]N + [c]1cc(-c2ccccc2)[nH]n1; 423.5
C-C: NCc1c[c][nH]n1 + phenyl radical ([c]1ccccc1); 523.5
N-H: [NH]Cc1cc(-c2ccccc2)[nH]n1 + hydrogen atom ([H]); 418.7
C-H: N[CH]c1cc(-c2ccccc2)[nH]n1 + hydrogen atom ([H]); 350.3
C-H: NCc1[c]c(-c2ccccc2)[nH]n1 + hydrogen atom ([H]); 502.5
C-H: NCc1cc(-c2[c]cccc2)[nH]n1 + hydrogen atom ([H]); 467.9
C-H: NCc1cc(-c2c[c]ccc2)[nH]n1 + hydrogen atom ([H]); 471.7
C-H: NCc1cc(-c2cc[c]cc2)[nH]n1 + hydrogen atom ([H]); 473.0
N-H: NCC1=N[N]C(c2ccccc2)=C1 + hydrogen atom ([H]); 411.5

### NCc1cc(-c2ccccc2)n[nH]1

C-N: amino radical ([NH2]) + [CH2]c1cc(-c2ccccc2)n[nH]1; 311.4
C-C: [CH2]N + [c]1cc(-c2ccccc2)n[nH]1; 437.3
C-C: NCc1c[c]n[nH]1 + phenyl radical ([c]1ccccc1); 518.7
N-H: [NH]Cc1cc(-c2ccccc2)n[nH]1 + hydrogen atom ([H]); 419.8
C-H: N[CH]c1cc(-c2ccccc2)n[nH]1 + hydrogen atom ([H]); 349.7
C-H: NCc1[c]c(-c2ccccc2)n[nH]1 + hydrogen atom ([H]); 501.4
C-H: NCc1cc(-c2[c]cccc2)n[nH]1 + hydrogen atom ([H]); 469.5
C-H: NCc1cc(-c2c[c]ccc2)n[nH]1 + hydrogen atom ([H]); 470.2
C-H: NCc1cc(-c2cc[c]cc2)n[nH]1 + hydrogen atom ([H]); 472.0
N-H: NCC1=CC(c2ccccc2)=N[N]1 + hydrogen atom ([H]); 418.7

### NCc1cc(Br)n[nH]1

C-N: amino radical ([NH2]) + [CH2]c1cc(Br)n[nH]1; 313.8
C-C: [CH2]N + Brc1c[c][nH]n1; 438.7
C-Br: NCc1c[c]n[nH]1 + bromine atom ([Br]); 355.5
N-H: [NH]Cc1cc(Br)n[nH]1 + hydrogen atom ([H]); 420.2
C-H: N[CH]c1cc(Br)n[nH]1 + hydrogen atom ([H]); 350.7
C-H: NCc1[c]c(Br)n[nH]1 + hydrogen atom ([H]); 509.4
N-H: NCC1=CC(Br)=N[N]1 + hydrogen atom ([H]); 435.9

### NCc1cc(C(N)=O)n[nH]1

C-N: amino radical ([NH2]) + [CH2]c1cc(C(N)=O)n[nH]1; 314.8
C-C: [CH2]N + NC(=O)c1c[c][nH]n1; 441.1
C-C: NCc1c[c]n[nH]1 + N[C]=O; 455.5
C-N: NCc1cc([C]=O)n[nH]1 + amino radical ([NH2]); 427.1
N-H: [NH]Cc1cc(C(N)=O)n[nH]1 + hydrogen atom ([H]); 419.8
C-H: N[CH]c1cc(C(N)=O)n[nH]1 + hydrogen atom ([H]); 350.5
C-H: NCc1[c]c(C(N)=O)n[nH]1 + hydrogen atom ([H]); 511.0
N-H: [NH]C(=O)c1cc(CN)[nH]n1 + hydrogen atom ([H]); 480.9
N-H: NCC1=CC(C(N)=O)=N[N]1 + hydrogen atom ([H]); 448.5

### NCc1cc(C=O)n[nH]1

C-N: amino radical ([NH2]) + [CH2]c1cc(C=O)n[nH]1; 315.6
C-C: [CH2]N + O=Cc1c[c][nH]n1; 440.6
C-C: NCc1c[c]n[nH]1 + formyl radical ([CH]=O); 437.1
N-H: [NH]Cc1cc(C=O)n[nH]1 + hydrogen atom ([H]); 420.2
C-H: N[CH]c1cc(C=O)n[nH]1 + hydrogen atom ([H]); 350.3
C-H: NCc1[c]c(C=O)n[nH]1 + hydrogen atom ([H]); 509.9
C-H: NCc1cc([C]=O)n[nH]1 + hydrogen atom ([H]); 385.4
N-H: NCC1=CC(C=O)=N[N]1 + hydrogen atom ([H]); 455.8

### NCc1cc(CN)[nH]n1

C-N: amino radical ([NH2]) + [CH2]c1cc(CN)[nH]n1; 313.9
C-C: [CH2]N + NCc1c[c]n[nH]1; 421.4
C-C: NCc1c[c][nH]n1 + [CH2]N; 433.4
C-N: [CH2]c1cc(CN)n[nH]1 + amino radical ([NH2]); 310.5
N-H: [NH]Cc1cc(CN)[nH]n1 + hydrogen atom ([H]); 418.3
C-H: N[CH]c1cc(CN)[nH]n1 + hydrogen atom ([H]); 339.4
C-H: NCc1[c]c(CN)[nH]n1 + hydrogen atom ([H]); 502.8
C-H: N[CH]c1cc(CN)n[nH]1 + hydrogen atom ([H]); 349.7
N-H: [NH]Cc1cc(CN)n[nH]1 + hydrogen atom ([H]); 419.1
N-H: NCC1=CC(CN)=N[N]1 + hydrogen atom ([H]); 434.0